Electron affinities of radicals, calculated (isolated molecules, 298.15 K, ±0.5 kcal/mol)

radical,anion,electron affinity (kcal/mol)
COCC(C[O])CCN,COCC(C[O-])CCN,50.2